## Electron affinities of radicals, computed (isolated molecules, 298.15 K, ±0.6 kcal/mol)

{"radical": "FC(F)(F)c1cccc2c1[N]C(Br)=C2", "anion": "FC(F)(F)c1cccc2cc(Br)[n-]c12", "electron_affinity_kcal_per_mol": 74.1}